Bonds broken and formed, calculated (gas phase, 298.15 K, bond dissociation enthalpies in kcal/mol, machine-learned potential, ±0.5 kcal/mol)

CSCOC(=S)CCC(C)=O + N (ammonia) → CC(N)=O (acetamide) + CCC(=S)OCSC: ΔH -7.1 kcal/mol
  broken: C-C in CSCOC(=S)CCC(C)=O 85.9, N-H in N (ammonia) 107.2
  formed: C-N in CC(N)=O (acetamide) 98.0, C-H in CCC(=S)OCSC 102.2